## Computed reaction enthalpies from bond strengths (gas phase, 298.15 K, bond dissociation enthalpies in kJ/mol, ±2 kJ/mol)

CC(C)(C)C1CCC(F)CC1 + C → CC + CC(C)C1CCC(F)CC1: ΔH 16 kJ/mol
  broken: C-C in CC(C)(C)C1CCC(F)CC1 358, C-H in C 438
  formed: C-C in CC 377, C-H in CC(C)C1CCC(F)CC1 403